Proton affinities of c1ncc(C2CC2)s1 (calculated, isolated molecules, 298.15 K, ±0.5 kcal/mol)

ion formed: atom, proton affinity (kcal/mol)
c1[nH+]cc(C2CC2)s1: N, 221.1